Vibrations (calculated, isolated molecules, harmonic)

C=C[C@H]1CC[C@@H](C2CCC2)C1=O, C11H16O:

Vibrational wavenumbers, cm⁻¹: 32, 61, 106, 114, 129, 185, 203, 241, 308, 352, 370, 436, 539, 546, 604, 628, 663, 672, 767, 787, 844, 872, 911, 932, 935, 938, 950, 964, 980, 1004, 1019, 1030, 1039, 1074, 1085, 1116, 1149, 1189, 1193, 1203, 1215, 1246, 1257, 1260, 1262, 1273, 1288, 1297, 1298, 1314, 1325, 1345, 1370, 1392, 1457, 1482, 1490, 1498, 1512, 1517, 1690, 1790, 2982, 3033, 3047, 3052, 3053, 3066, 3068, 3070, 3101, 3113, 3114, 3126, 3138, 3149, 3167, 3239
Zero-point energy: 647.6 kJ/mol
Entropy at 298.15 K (vibrations below 60 cm^-1 counted as 60): 445.5 J/(mol K)
Rotational constants (GHz): 1.640, 0.586, 0.541

C=C[C@H]1CC[C@H](C=C)C1=O, C9H12O:

Vibrational wavenumbers, cm⁻¹: 43, 98, 108, 164, 191, 226, 276, 307, 400, 478, 536, 552, 573, 593, 637, 753, 772, 904, 916, 928, 936, 938, 985, 1008, 1010, 1027, 1030, 1035, 1097, 1160, 1174, 1196, 1209, 1267, 1280, 1307, 1310, 1325, 1329, 1363, 1377, 1458, 1458, 1502, 1512, 1691, 1692, 1799, 2984, 2985, 3043, 3049, 3112, 3117, 3151, 3151, 3169, 3171, 3241, 3241
Zero-point energy: 492.5 kJ/mol
Entropy at 298.15 K (vibrations below 60 cm^-1 counted as 60): 401.7 J/(mol K)
Rotational constants (GHz): 2.898, 0.859, 0.699

C=C[C@H]1CC[C@H](CF)C1=O, C8H11FO:

Vibrational wavenumbers, cm⁻¹: 40, 92, 108, 149, 193, 230, 277, 294, 410, 514, 524, 554, 587, 631, 722, 776, 886, 904, 930, 938, 978, 982, 991, 1025, 1028, 1076, 1113, 1166, 1178, 1189, 1206, 1263, 1281, 1306, 1311, 1328, 1334, 1366, 1380, 1419, 1458, 1502, 1510, 1514, 1692, 1803, 2984, 3027, 3044, 3064, 3068, 3113, 3122, 3127, 3152, 3171, 3242
Zero-point energy: 462.2 kJ/mol
Entropy at 298.15 K (vibrations below 60 cm^-1 counted as 60): 406.8 J/(mol K)
Rotational constants (GHz): 2.611, 0.875, 0.735